Calculated effects of one substituent (gas phase, 298.15 K, from a machine-learned potential, ±2 kJ/mol)

**Bond dissociation enthalpy**

| substituent | molecule | product | bond dissociation enthalpy (kJ/mol) |
| --- | --- | --- | --- |
| methoxy | C#Cc1cccc(C(=O)OCOC)c1 | C#Cc1c[c]ccc1 + COCO[C]=O | 445.1 |
| fluoro | C#Cc1cccc(C(=O)OCF)c1 | C#Cc1c[c]ccc1 + O=[C]OCF | 449.7 |
| amino | C#Cc1cccc(C(=O)OCN)c1 | C#Cc1c[c]ccc1 + NCO[C]=O | 450.1 |
| hydroxy | C#Cc1cccc(C(=O)OCO)c1 | C#Cc1c[c]ccc1 + O=[C]OCO | 453.8 |
| bromo | C#Cc1cccc(C(=O)OCBr)c1 | C#Cc1c[c]ccc1 + O=[C]OCBr | 454.3 |
| methoxycarbonyl | C#Cc1cccc(C(=O)OCC(=O)OC)c1 | C#Cc1c[c]ccc1 + COC(=O)CO[C]=O | 455.7 |
| methylsulfonyl | C#Cc1cccc(C(=O)OCS(C)(=O)=O)c1 | C#Cc1c[c]ccc1 + CS(=O)(=O)CO[C]=O | 456.7 |
| cyano | C#Cc1cccc(C(=O)OCC#N)c1 | C#Cc1c[c]ccc1 + N#CCO[C]=O | 458.2 |

**Proton affinity**

| substituent | molecule | product | proton affinity (kJ/mol) |
| --- | --- | --- | --- |
| trifluoromethyl | Fc1csc(C(F)(F)F)n1 | Fc1csc(C(F)(F)F)[nH+]1 | 822.5 |
| chloro | Fc1csc(Cl)n1 | Fc1csc(Cl)[nH+]1 | 841.5 |
| methoxycarbonyl | COC(=O)c1nc(F)cs1 | COC(=O)c1[nH+]c(F)cs1 | 870.4 |
| vinyl | C=Cc1nc(F)cs1 | C=Cc1[nH+]c(F)cs1 | 880.6 |
| methylthio | CSc1nc(F)cs1 | CSc1[nH+]c(F)cs1 | 886.2 |
| cyclopropyl | Fc1csc(C2CC2)n1 | Fc1csc(C2CC2)[nH+]1 | 889.8 |
| phenyl | Fc1csc(-c2ccccc2)n1 | Fc1csc(-c2ccccc2)[nH+]1 | 893.5 |
| tert-butyl | CC(C)(C)c1nc(F)cs1 | CC(C)(C)c1[nH+]c(F)cs1 | 901.0 |